## Computed conformers of NC(=O)[C@@H]1N[C@@]23CCC[C@@H]2CN(C(N)=O)[C@H]3O1 (isolated molecules, atoms numbered as in the SMILES, hydrogens last, from a machine-learned potential, ±0.1 kcal/mol)

conformer  shape                                                                                                               energy above the lowest (kcal/mol)
1          H18-N1-C2-O3 -9°; N1-C2-C4-N5 90°; C11-N12-C13-N14 170°; N12-C13-N14-H31 -39°; hydrogen bond N14-H···O17 2.29 Å     0.00
2          H18-N1-C2-O3 -9°; N1-C2-C4-N5 92°; C11-N12-C13-N14 165°; N12-C13-N14-H31 -40°                                       0.25
3          H18-N1-C2-O3 179°; N1-C2-C4-N5 138°; C11-N12-C13-N14 172°; N12-C13-N14-H31 -172°; hydrogen bond N14-H···O17 2.29 Å  0.68
4          H18-N1-C2-O3 1°; N1-C2-C4-N5 143°; C11-N12-C13-N14 -5°; N12-C13-N14-H31 32°                                         1.04
5          H18-N1-C2-O3 174°; N1-C2-C4-N5 105°; C11-N12-C13-N14 164°; N12-C13-N14-H31 -40°                                     1.58